Enthalpies of isomers, computed (isolated molecules, 298.15 K):

C13H18S (±1 kJ/mol)

isomer: relative enthalpy (kJ/mol)
- CS[C@H]1CC[C@@H](c2ccc(C)cc2)C1: 0
- CS[C@H]1CC[C@H](c2ccc(C)cc2)C1: 2

C12H9F3N2O4S (±1.3 kJ/mol)

- O/N=C/c1ccc(O)c(OCOc2nccs2)c1C(F)(F)F: 0
- O/N=C\c1ccc(O)c(OCOc2nccs2)c1C(F)(F)F: 7

C14H19N3OS3 (±1.3 kJ/mol)

- CS[C@H]1[C@H](COc2csnn2)CS[C@]2(C#N)CCCC[C@@H]12: 0
- CS[C@H]1[C@@H](COc2csnn2)CS[C@]2(C#N)CCCC[C@H]12: 14
- CS[C@H]1[C@H](COc2csnn2)CS[C@@]2(C#N)CCCC[C@@H]12: 18
- CS[C@H]1[C@H](COc2csnn2)CS[C@]2(C#N)CCCC[C@H]12: 18

C7H12BNO3 (±0.9 kJ/mol)

- C[C@]12C[C@H]1C[C@H](B(O)OC=O)N2: 0
- C[C@]12C[C@H]1C[C@@H](B(O)OC=O)N2: 10

C7H7F3O (±2 kJ/mol)

- C=C[C@H]1C=C(OC(F)(F)F)C1: 0
- FC(F)(F)C1=C[C@H]([C@@H]2CO2)C1: 61

C7H9NO (±1.7 kJ/mol)

- CCc1cccnc1O: 0
- OCCc1ccccn1: 45
- Cc1ncccc1CO: 52

C9H15N2OP (±2 kJ/mol)

- CN(CO)c1cccnc1P(C)C: 0
- CN(CC=O)c1[nH]ccc1P(C)C: 35
- C=C[C@H](c1ccn[nH]1)[C@H](O)P(C)C: 66

C13H12BN5O3S (±1.4 kJ/mol)

- C#C/C(=C(\CC)c1cc(B(O)O)ncc1C(N)=O)c1nnns1: 0
- C#C/C(=C(/CC)c1cc(B(O)O)ncc1C(N)=O)c1nnns1: 11